Computed enthalpies of isomers (gas phase, 298.15 K)

C8H12F3NO (±0.01 eV)

isomer	ΔH relative to the lowest isomer listed (eV)
C=C[C@H]1CCN[C@@H](OC(F)(F)F)C1	0.000
C=C[C@H]1CCN[C@H](OC(F)(F)F)C1	0.055

C10H17BrO (±0.01 eV)

isomer	ΔH relative to the lowest isomer listed (eV)
Br[C@H]1CC[C@@H]2OCCCC[C@@H]2C1	0.000
Br[C@H]1CC[C@@H]2OCCCC[C@H]2C1	0.005
Br[C@H]1CC[C@H]2OCCCC[C@H]2C1	0.017
Br[C@H]1CC[C@H]2OCCCC[C@@H]2C1	0.018

C15H24N4OSi (±0.04 eV)

isomer	ΔH relative to the lowest isomer listed (eV)
C[Si](C)(CC(=O)N[C@H]1CC[C@H]2NCC[C@H]21)c1ccnnc1	0.000
C[Si](C)(C)N1CCC(C#CCN)(/N=N/c2ccoc2)CC1	2.753

C6H11NS (±0.008 eV)

isomer	ΔH relative to the lowest isomer listed (eV)
C1C[C@H]2SCC[C@H]2N1	0.000
C1C[C@H]2SCC[C@@H]2N1	0.427